Proton affinities of C=CC(CC(C)=O)OCC=CCC(=O)O, computed (gas phase, 298.15 K, ±3 kJ/mol)

ion formed	atom	proton affinity (kJ/mol)
C=CC(CC(C)=[OH+])OCC=CCC(=O)O	O	923